## Computed electron affinities of radicals (gas phase, 298.15 K, ±2 kJ/mol)

radical: anion | electron affinity (kJ/mol)
CC(C)(C)[C](N)C(=O)NCC(F)(F)F: CC(C)(C)[C-](N)C(=O)NCC(F)(F)F | 132
C[CH]C(=O)CCOC: C[CH-]C(=O)CCOC | 166
CCC(=O)[CH]COC: CCC(=O)[CH-]COC | 197
[CH2]C(=O)OCC=CC(=O)CSC: [CH2-]C(=O)OCC=CC(=O)CSC | 202
CS[CH]C(=O)C=CCOC(C)=O: CS[CH-]C(=O)C=CCOC(C)=O | 208
N#CC([NH])(CC1CO1)c1ccc(Cl)cc1: N#CC([NH-])(CC1CO1)c1ccc(Cl)cc1 | 223
CC(C)(C)C(N)C(=O)[N]CC(F)(F)F: CC(C)(C)C(N)C(=O)[N-]CC(F)(F)F | 338